Conformers (calculated, gas phase, atoms numbered as in the SMILES, hydrogens last, from a machine-learned potential, ±0.4 kJ/mol)

C=C[C@H]1C[C@@](Cc2ncc[nH]2)(C(C)(C)C)CO1

conformer: shape | energy above the lowest (kJ/mol)
- 1: C1-C2-C3-C4 -119°; C4-C5-C6-C7 -139°; C5-C6-C7-N8 -109°; C4-C5-C12-C13 -53°; hydrogen bond N11-H···O17 2.16 Å | 0.0
- 2: C1-C2-C3-C4 -121°; C4-C5-C6-C7 -28°; C5-C6-C7-N8 116°; C4-C5-C12-C13 -54°; hydrogen bond N11-H···O17 2.07 Å | 0.7
- 3: C1-C2-C3-C4 117°; C4-C5-C6-C7 -29°; C5-C6-C7-N8 101°; C4-C5-C12-C13 -173° | 2.5
- 4: C1-C2-C3-C4 -119°; C4-C5-C6-C7 -162°; C5-C6-C7-N8 -100°; C4-C5-C12-C13 157° | 5.1
- 5: C1-C2-C3-C4 19°; C4-C5-C6-C7 -45°; C5-C6-C7-N8 -82°; C4-C5-C12-C13 -177° | 8.5

C=C[C@H]1C[C@H](Cl)[C@H](F)[C@H]1CCO

- 1: C1-C2-C3-C4 123°; C7-C9-C10-C11 -56°; C9-C10-C11-O12 -55°; C10-C11-O12-H26 81° | 0.0
- 2: C1-C2-C3-C4 120°; C7-C9-C10-C11 -170°; C9-C10-C11-O12 59°; C10-C11-O12-H26 61° | 3.9
- 3: C1-C2-C3-C4 126°; C7-C9-C10-C11 -57°; C9-C10-C11-O12 78°; C10-C11-O12-H26 178° | 5.0
- 4: C1-C2-C3-C4 120°; C7-C9-C10-C11 -169°; C9-C10-C11-O12 180°; C10-C11-O12-H26 -63° | 5.4
- 5: C1-C2-C3-C4 5°; C7-C9-C10-C11 -58°; C9-C10-C11-O12 78°; C10-C11-O12-H26 177° | 6.9

C=C[C@H]1C[C@H](Cl)[C@@H](F)[C@H]1CCO

- 1: C1-C2-C3-C4 121°; C7-C9-C10-C11 -66°; C9-C10-C11-O12 63°; C10-C11-O12-H26 50° | 0.0
- 2: C1-C2-C3-C4 121°; C7-C9-C10-C11 -77°; C9-C10-C11-O12 64°; C10-C11-O12-H26 177° | 2.8
- 3: C1-C2-C3-C4 122°; C7-C9-C10-C11 -177°; C9-C10-C11-O12 57°; C10-C11-O12-H26 178° | 3.3
- 4: C1-C2-C3-C4 120°; C7-C9-C10-C11 -168°; C9-C10-C11-O12 179°; C10-C11-O12-H26 178° | 4.4
- 5: C1-C2-C3-C4 122°; C7-C9-C10-C11 -176°; C9-C10-C11-O12 56°; C10-C11-O12-H26 69° | 4.4

C=C[C@H]1C[C@H](Cl)C[C@@](C(=O)O)(S(C)(=O)=O)C[C@H](/C(Cl)=C\Cl)[C@]1(O)F

- 1: C1-C2-C3-C4 64°; C7-C8-C9-O10 57°; C8-C9-O11-H34 -180°; C7-C8-S12-C13 -52°; C16-C17-C18-Cl19 -46° | 0.0
- 2: C1-C2-C3-C4 -10°; C7-C8-C9-O10 40°; C8-C9-O11-H34 -179°; C7-C8-S12-C13 -55°; C16-C17-C18-Cl19 -61°; hydrogen bond O23-H···O14 2.06 Å | 4.4
- 3: C1-C2-C3-C4 -131°; C7-C8-C9-O10 -119°; C8-C9-O11-H34 -178°; C7-C8-S12-C13 -46°; C16-C17-C18-Cl19 -47° | 4.8
- 4: C1-C2-C3-C4 53°; C7-C8-C9-O10 -127°; C8-C9-O11-H34 -176°; C7-C8-S12-C13 -161°; C16-C17-C18-Cl19 -45° | 6.1
- 5: C1-C2-C3-C4 110°; C7-C8-C9-O10 -141°; C8-C9-O11-H34 -179°; C7-C8-S12-C13 -55°; C16-C17-C18-Cl19 -56°; hydrogen bond O23-H···O14 2.06 Å | 7.6

C=C[C@H]1C[C@H](Cl)C[C@@](C(=O)O)(S(C)(=O)=O)C[C@@H](/C(Cl)=C/Cl)[C@]1(O)F

- 1: C1-C2-C3-C4 -26°; C7-C8-C9-O10 48°; C8-C9-O11-H34 -180°; C7-C8-S12-C13 -48°; C16-C17-C18-Cl19 -131° | 0.0
- 2: C1-C2-C3-C4 111°; C7-C8-C9-O10 -119°; C8-C9-O11-H34 180°; C7-C8-S12-C13 -43°; C16-C17-C18-Cl19 57° | 0.5
- 3: C1-C2-C3-C4 129°; C7-C8-C9-O10 48°; C8-C9-O11-H34 180°; C7-C8-S12-C13 -48°; C16-C17-C18-Cl19 -132° | 8.3
- 4: C1-C2-C3-C4 -131°; C7-C8-C9-O10 -20°; C8-C9-O11-H34 -7°; C7-C8-S12-C13 -57°; C16-C17-C18-Cl19 -72°; hydrogen bond O11-H···O15 1.79 Å | 13.6
- 5: C1-C2-C3-C4 16°; C7-C8-C9-O10 -116°; C8-C9-O11-H34 4°; C7-C8-S12-C13 -177°; C16-C17-C18-Cl19 63°; hydrogen bond O11-H···O14 1.86 Å | 20.1

C=C[C@H]1C[C@@H](Cl)C[C@](C(=O)O)(S(C)(=O)=O)C[C@H](/C(Cl)=C\Cl)[C@]1(O)F

- 1: C1-C2-C3-C4 -23°; C7-C8-C9-O10 3°; C8-C9-O11-H34 -180°; C7-C8-S12-C13 -170°; C16-C17-C18-Cl19 -52° | 0.0
- 2: C1-C2-C3-C4 8°; C7-C8-C9-O10 -46°; C8-C9-O11-H34 179°; C7-C8-S12-C13 46°; C16-C17-C18-Cl19 -58° | 8.9
- 3: C1-C2-C3-C4 -14°; C7-C8-C9-O10 -38°; C8-C9-O11-H34 177°; C7-C8-S12-C13 44°; C16-C17-C18-Cl19 -61° | 9.6
- 4: C1-C2-C3-C4 9°; C7-C8-C9-O10 125°; C8-C9-O11-H34 -179°; C7-C8-S12-C13 42°; C16-C17-C18-Cl19 -57° | 11.3
- 5: C1-C2-C3-C4 -13°; C7-C8-C9-O10 168°; C8-C9-O11-H34 -178°; C7-C8-S12-C13 -177°; C16-C17-C18-Cl19 -61° | 14.2